## Reaction enthalpies from bond strengths (computed, gas phase, 298.15 K, bond dissociation enthalpies in kJ/mol, machine-learned potential, ±2 kJ/mol)

COC(CC(C)=O)=NCOC(C)=O + Cl (hydrogen chloride) → CC(=O)Cl (acetyl chloride) + COC(CC(C)=O)=NCO; broken C-O in COC(CC(C)=O)=NCOC(C)=O 413, Cl-H in Cl (hydrogen chloride) 431; formed C-Cl in CC(=O)Cl (acetyl chloride) 352, O-H in COC(CC(C)=O)=NCO 437; ΔH 844 - 789 = 55 kJ/mol